## Calculated conformers (gas phase, atoms numbered as in the SMILES, hydrogens last, from a machine-learned potential, ±0.4 kJ/mol)

### CC(=O)[C@@H](N(C)C)N(c1cc(/C=N\O)ccn1)C1CCCC1

{"conformer": "1", "shape": "C1-C2-C4-N5 158°; C2-C4-N5-C6 -178°; C2-C4-N8-C9 112°; C4-N8-C9-C10 177°; C10-C11-C12-N13 8°", "relative_energy_kj_per_mol": 0.0}
{"conformer": "2", "shape": "C1-C2-C4-N5 176°; C2-C4-N5-C6 64°; C2-C4-N8-C9 -48°; C4-N8-C9-C10 -160°; C10-C11-C12-N13 -4°", "relative_energy_kj_per_mol": 8.1}
{"conformer": "3", "shape": "C1-C2-C4-N5 156°; C2-C4-N5-C6 179°; C2-C4-N8-C9 113°; C4-N8-C9-C10 -164°; C10-C11-C12-N13 -1°", "relative_energy_kj_per_mol": 12.3}
{"conformer": "4", "shape": "C1-C2-C4-N5 168°; C2-C4-N5-C6 72°; C2-C4-N8-C9 -28°; C4-N8-C9-C10 -26°; C10-C11-C12-N13 178°", "relative_energy_kj_per_mol": 15.1}
{"conformer": "5", "shape": "C1-C2-C4-N5 51°; C2-C4-N5-C6 -170°; C2-C4-N8-C9 101°; C4-N8-C9-C10 -15°; C10-C11-C12-N13 173°", "relative_energy_kj_per_mol": 20.6}

### CC(=O)[C@@H](N)C(=O)NNC(C)(C)[C@]1(Cl)CCS1

{"conformer": "1", "shape": "C1-C2-C4-N5 -176°; C2-C4-N5-H22 -130°; C2-C4-C6-O7 75°; C4-C6-N8-N9 -171°; C6-N8-N9-C10 -106°; hydrogen bond N5-H···O3 2.07 Å", "relative_energy_kj_per_mol": 0.0}
{"conformer": "2", "shape": "C1-C2-C4-N5 173°; C2-C4-N5-H22 -3°; C2-C4-C6-O7 63°; C4-C6-N8-N9 171°; C6-N8-N9-C10 104°; hydrogen bond N5-H···O3 2.07 Å", "relative_energy_kj_per_mol": 5.5}
{"conformer": "3", "shape": "C1-C2-C4-N5 -178°; C2-C4-N5-H22 -13°; C2-C4-C6-O7 66°; C4-C6-N8-N9 165°; C6-N8-N9-C10 123°; hydrogen bond N5-H···O3 2.07 Å", "relative_energy_kj_per_mol": 7.9}
{"conformer": "4", "shape": "C1-C2-C4-N5 -170°; C2-C4-N5-H22 80°; C2-C4-C6-O7 -69°; C4-C6-N8-N9 170°; C6-N8-N9-C10 108°", "relative_energy_kj_per_mol": 13.5}
{"conformer": "5", "shape": "C1-C2-C4-N5 172°; C2-C4-N5-H22 -3°; C2-C4-C6-O7 62°; C4-C6-N8-N9 169°; C6-N8-N9-C10 108°; hydrogen bond N5-H···O3 2.07 Å", "relative_energy_kj_per_mol": 17.2}

### CC(=O)[C@@H](N)[C@@H]1CCO[C@@H]2C[C@H](COc3cc(/C=N/O)[nH]n3)C[C@@H]12

{"conformer": "1", "shape": "C1-C2-C4-N5 153°; C2-C4-N5-H29 157°; C2-C4-C6-C7 -63°; C11-C12-C13-O14 -67°; C12-C13-O14-C15 110°; C4 on C6 equatorial; C11 on C10 equatorial; C23 on C24 equatorial", "relative_energy_kj_per_mol": 0.0}
{"conformer": "2", "shape": "C1-C2-C4-N5 157°; C2-C4-N5-H29 35°; C2-C4-C6-C7 -68°; C11-C12-C13-O14 175°; C12-C13-O14-C15 177°; C4 on C6 equatorial; C11 on C10 equatorial; C23 on C24 equatorial", "relative_energy_kj_per_mol": 0.7}
{"conformer": "3", "shape": "C1-C2-C4-N5 -15°; C2-C4-N5-H29 -62°; C2-C4-C6-C7 -66°; C11-C12-C13-O14 54°; C12-C13-O14-C15 77°; C4 on C6 equatorial; C11 on C10 equatorial; C23 on C24 equatorial", "relative_energy_kj_per_mol": 4.0}
{"conformer": "4", "shape": "C1-C2-C4-N5 -52°; C2-C4-N5-H29 -157°; C2-C4-C6-C7 175°; C11-C12-C13-O14 -64°; C12-C13-O14-C15 -180°; C4 on C6 equatorial; C11 on C10 equatorial; C23 on C24 equatorial", "relative_energy_kj_per_mol": 5.9}
{"conformer": "5", "shape": "C1-C2-C4-N5 -17°; C2-C4-N5-H29 60°; C2-C4-C6-C7 -64°; C11-C12-C13-O14 64°; C12-C13-O14-C15 -105°; C4 on C6 equatorial; C11 on C10 equatorial; C23 on C24 equatorial", "relative_energy_kj_per_mol": 9.3}

### CC(=O)[C@@H](N)[C@@H]1CCO[C@H]2C[C@@H](COc3cc(/C=N\O)[nH]n3)C[C@@H]12

{"conformer": "1", "shape": "C1-C2-C4-N5 129°; C2-C4-N5-H29 -69°; C2-C4-C6-C7 174°; C11-C12-C13-O14 -67°; C12-C13-O14-C15 180°; C4 on C6 axial; C11 on C10 equatorial; C23 on C24 axial; hydrogen bond N21-H···O20 2.11 Å", "relative_energy_kj_per_mol": 0.0}
{"conformer": "2", "shape": "C1-C2-C4-N5 175°; C2-C4-N5-H29 -95°; C2-C4-C6-C7 -63°; C11-C12-C13-O14 176°; C12-C13-O14-C15 80°; hydrogen bond N21-H···O20 2.10 Å", "relative_energy_kj_per_mol": 4.9}
{"conformer": "3", "shape": "C1-C2-C4-N5 -51°; C2-C4-N5-H29 -57°; C2-C4-C6-C7 170°; C11-C12-C13-O14 -178°; C12-C13-O14-C15 179°; hydrogen bond N21-H···O20 2.10 Å", "relative_energy_kj_per_mol": 11.5}
{"conformer": "4", "shape": "C1-C2-C4-N5 -48°; C2-C4-N5-H29 -58°; C2-C4-C6-C7 168°; C11-C12-C13-O14 -64°; C12-C13-O14-C15 177°; hydrogen bond N21-H···O20 2.10 Å", "relative_energy_kj_per_mol": 12.1}
{"conformer": "5", "shape": "C1-C2-C4-N5 125°; C2-C4-N5-H29 172°; C2-C4-C6-C7 177°; C11-C12-C13-O14 174°; C12-C13-O14-C15 77°; hydrogen bond N21-H···O20 2.10 Å", "relative_energy_kj_per_mol": 13.4}